## Enthalpies of isomers, calculated (isolated molecules, 298.15 K, from a machine-learned potential, ±0.3 kcal/mol)

### C9H15N3O3

| isomer | enthalpy above the lowest of these (kcal/mol) |
| --- | --- |
| CCO[C@H](O[C@@H]1CCCO1)c1nnc[nH]1 | 0.0 |
| CCO[C@H](O[C@H]1CCCO1)c1nnc[nH]1 | 0.3 |

### C16H18N2O3S

| isomer | enthalpy above the lowest of these (kcal/mol) |
| --- | --- |
| CO[C@]12CCC[C@@]1(C(=O)Oc1cc3ccccc3[nH]1)SCN2 | 0.0 |
| CO[C@]12CCC[C@]1(C(=O)Oc1cc3ccccc3[nH]1)SCN2 | 10.7 |

### C15H28F2O5Si

| isomer | enthalpy above the lowest of these (kcal/mol) |
| --- | --- |
| COCCO[C@H]1CCC[C@@H]([Si](C)(C)C)[C@@]1(C(=O)OCO)C(F)F | 0.0 |
| COCCO[C@H]1CCC[C@H]([Si](C)(C)C)[C@@]1(C(=O)OCO)C(F)F | 0.9 |
| COCCO[C@H]1CCC[C@H]([Si](C)(C)C)[C@]1(C(=O)OCO)C(F)F | 1.1 |
| COCCO[C@H]1CCC[C@@H]([Si](C)(C)C)[C@]1(C(=O)OCO)C(F)F | 4.1 |

### C8H8N4O3S

| isomer | enthalpy above the lowest of these (kcal/mol) |
| --- | --- |
| Nc1cn(/C=C(\O)c2cc(O)c(O)s2)nn1 | 0.0 |
| Nc1cn(/C=C(/O)c2cc(O)c(O)s2)nn1 | 8.1 |